## Computed geometry (isolated molecules, Å, at the energy minimum)

### C=CC/C=N/CF, C5H8FN

Rotational constants (GHz): 7.451, 1.068, 0.992

15
C5H8FN
N 0.106 1.733 -0.069
C 0.467 -2.865 0.062
C -0.303 0.543 -0.234
H -0.337 3.092 1.401
H 0.134 -0.950 -1.680
H -0.896 3.514 -0.240
H -1.313 0.239 0.040
H 0.663 -3.607 0.822
H 1.355 -1.299 1.125
C -0.772 2.708 0.480
H -0.044 -3.192 -0.834
C 0.600 -0.514 -0.793
H 1.536 -0.039 -1.088
F -2.042 2.237 0.792
C 0.846 -1.598 0.216

### C=CC/C=N\CF, C5H8FN

Rotational constants (GHz): 5.073, 1.588, 1.347

15
C5H8FN
H -0.257 0.908 1.369
C 1.571 1.869 1.011
N -1.239 -0.641 -1.383
H -2.939 -0.812 -0.276
H -2.171 -2.347 -0.759
H 2.521 1.867 0.494
H 0.341 0.315 -2.114
H 1.367 2.697 1.674
H 1.916 -0.252 -0.470
F -1.424 -1.440 0.867
C -1.992 -1.333 -0.406
H 0.769 -1.216 0.472
C 0.688 0.886 0.842
C 0.900 -0.286 -0.074
C -0.052 -0.216 -1.248

### N#Cc1ccc(C2=C[C@H]2S)cc1, C10H7NS

Rotational constants (GHz): 2.531, 0.357, 0.323

19
C10H7NS
H -1.761 -1.561 0.253
H -1.560 -0.282 3.437
H 1.274 1.424 -0.202
C -0.891 -1.413 -1.698
S 1.818 1.042 3.172
H 1.624 1.484 4.420
C 0.829 0.277 -1.961
C -0.912 0.219 2.744
C 0.207 -1.125 -3.869
N 0.337 -1.432 -4.978
C 0.047 -0.747 -2.495
C 0.125 1.287 2.592
H 1.551 0.781 -2.586
C -1.041 -1.051 -0.372
C -0.405 0.358 1.554
H -0.168 2.332 2.574
H -1.487 -2.205 -2.125
C 0.672 0.635 -0.631
C -0.261 -0.024 0.172